## Bond strengths of CCCC(=O)N(C)C (calculated, isolated molecules, 298.15 K, ±1.9 kJ/mol)

| bond | radicals formed | bond dissociation enthalpy (kJ/mol) |
| --- | --- | --- |
| C-H | [CH2]CCC(=O)N(C)C + [H] (hydrogen atom) | 424 |
| C-H | C[CH]CC(=O)N(C)C + [H] (hydrogen atom) | 414 |
| C-H | CC[CH]C(=O)N(C)C + [H] (hydrogen atom) | 396 |
| C-H | [CH2]N(C)C(=O)CCC + [H] (hydrogen atom) | 390 |
| C-N | CCC[C]=O + C[N]C | 376 |
| C-C | [CH3] (methyl radical) + [CH2]CC(=O)N(C)C | 375 |
| C-N | CCCC(=O)[N]C + [CH3] (methyl radical) | 369 |
| C-C | [CH2]C (ethyl radical) + [CH2]C(=O)N(C)C | 359 |
| C-C | [CH2]CC + CN(C)[C]=O | 355 |